Enthalpies of isomers, computed (isolated molecules, 298.15 K, ±0.01 eV)

**C7H8BrN3O2**

| isomer | relative enthalpy (eV) |
| --- | --- |
| CCO/C(=N/O)c1nnccc1Br | 0.000 |
| CCO/C(=N\O)c1nnccc1Br | 0.117 |

**C7H11O3P**

| isomer | relative enthalpy (eV) |
| --- | --- |
| CP(C)/C=C/[C@@H](C=O)C(=O)O | 0.000 |
| CP(C)/C=C\[C@@H](C=O)C(=O)O | 0.025 |

**C16H20N2S**

| isomer | relative enthalpy (eV) |
| --- | --- |
| C#Cc1ccnc(N(C)[C@@H]2CC[C@H]3CSCC[C@H]32)c1 | 0.098 |
| C#Cc1ccnc(N(C)[C@@H]2CC[C@@H]3CSCC[C@H]32)c1 | 0.000 |
| C#Cc1ccnc(N(C)[C@@H]2CC[C@H]3CSCC[C@@H]32)c1 | 0.131 |
| C#Cc1ccnc(N(C)[C@@H]2CC[C@@H]3CSCC[C@@H]32)c1 | 0.134 |

**C8H15N**

| isomer | relative enthalpy (eV) |
| --- | --- |
| CN(C)/C=C\CC1CC1 | 0.189 |
| CN(C)/C=C/CC1CC1 | 0.000 |